Reaction energies, calculated (gas phase, 298.15 K, machine-learned potential, ±3 kJ/mol)

reaction	type	ΔH (kJ/mol)
C=Cc1ccccc1C + O[N+](=O)[O-] = C=Cc1cc([N+](=O)[O-])ccc1C + O	nitration of the aromatic ring with nitric acid	-131
C=Cc1ccccc1C + [H][H] = CCc1ccccc1C	hydrogenation of the C=C bond	-119
C=Cc1ccccc1C + C=CC=C = Cc1ccccc1C1CC=CCC1	Diels-Alder reaction with 1,3-butadiene	-155
C=Cc1ccccc1C + Br = Cc1ccccc1C(C)Br	addition of hydrogen bromide to the C=C bond	-71
C=Cc1ccccc1N + [H][H] = CCc1ccccc1N	hydrogenation of the C=C bond	-119
C=Cc1ccccc1N + C=CC=C = Nc1ccccc1C1CC=CCC1	Diels-Alder reaction with 1,3-butadiene	-155
C=Cc1ccccc1N + Cl = CC(Cl)c1ccccc1N	addition of hydrogen chloride to the C=C bond	-66
C=Cc1ccccc1N + ClCl = C=Cc1c(N)cccc1Cl + Cl	chlorination of the aromatic ring	-120
C=Cc1ccccc1O + ClCl = C=Cc1cccc(Cl)c1O + Cl	chlorination of the aromatic ring	-129
C=Cc1ccccc1O + C = C=C + Cc1ccccc1O	exchange of groups with methane	25
C=Cc1ccccc1O + Cl = Oc1ccccc1CCCl	addition of hydrogen chloride to the C=C bond	-59
C=Cc1ccccc1O + C=CC=C = Oc1ccccc1C1CC=CCC1	Diels-Alder reaction with 1,3-butadiene	-156
C=Cc1ccccc1S + O[N+](=O)[O-] = C=Cc1ccc([N+](=O)[O-])cc1S + O	nitration of the aromatic ring with nitric acid	-125
C=Cc1ccccc1S + Cl = CC(Cl)c1ccccc1S	addition of hydrogen chloride to the C=C bond	-62
C=Cc1ccccc1S + ClCl = C=Cc1c(S)cccc1Cl + Cl	chlorination of the aromatic ring	-112
C=Cc1ccccc1S + [H][H] = CCc1ccccc1S	hydrogenation of the C=C bond	-122
CCc1ccccc1C + C = CC + Cc1ccccc1C	exchange of groups with methane	8
CCc1ccccc1C + ClCl = CCc1cccc(Cl)c1C + Cl	chlorination of the aromatic ring	-124
CCc1ccccc1C + O[N+](=O)[O-] = CCc1c(C)cccc1[N+](=O)[O-] + O	nitration of the aromatic ring with nitric acid	-119
CCc1ccccc1C + ClCl = CCc1c(C)cccc1Cl + Cl	chlorination of the aromatic ring	-125
CCc1ccccc1F + ClCl = CCc1cccc(Cl)c1F + Cl	chlorination of the aromatic ring	-112
CCc1ccccc1F + C = CC + Cc1ccccc1F	exchange of groups with methane	10
CCc1ccccc1F + O[N+](=O)[O-] = CCc1cc([N+](=O)[O-])ccc1F + O	nitration of the aromatic ring with nitric acid	-127
CCc1ccccc1F + O[N+](=O)[O-] = CCc1cccc([N+](=O)[O-])c1F + O	nitration of the aromatic ring with nitric acid	-99